**Conformers of CP(C)COCOc1ccccc1 (calculated, isolated molecules, atoms numbered as in the SMILES, hydrogens last, machine-learned potential, ±0.4 kJ/mol)**

conformer: shape, relative energy (kJ/mol)
- 1: C1-P2-C4-O5 -50°; P2-C4-O5-C6 -173°; C4-O5-C6-O7 64°; O5-C6-O7-C8 70°; C6-O7-C8-C9 -5°, 0.00
- 2: C1-P2-C4-O5 53°; P2-C4-O5-C6 -165°; C4-O5-C6-O7 66°; O5-C6-O7-C8 68°; C6-O7-C8-C9 180°, 0.05
- 3: C1-P2-C4-O5 78°; P2-C4-O5-C6 -159°; C4-O5-C6-O7 68°; O5-C6-O7-C8 69°; C6-O7-C8-C9 -4°, 5.31
- 4: C1-P2-C4-O5 51°; P2-C4-O5-C6 176°; C4-O5-C6-O7 -180°; O5-C6-O7-C8 76°; C6-O7-C8-C9 -12°, 11.88
- 5: C1-P2-C4-O5 -31°; P2-C4-O5-C6 -90°; C4-O5-C6-O7 93°; O5-C6-O7-C8 74°; C6-O7-C8-C9 -14°, 11.94